Calculated enthalpies of homolysis (isolated molecules, 298.15 K, from a machine-learned potential, ±0.5 kcal/mol):

CC(=O)C1CCCC([N+](=O)[O-])C1:

{"bond": "C-C", "radicals_formed": "methyl radical ([CH3]) + O=[C]C1CCCC([N+](=O)[O-])C1", "enthalpy_of_homolysis_kcal_per_mol": 84.9}
{"bond": "C-C", "radicals_formed": "acetyl radical (C[C]=O) + O=[N+]([O-])C1C[CH]CCC1", "enthalpy_of_homolysis_kcal_per_mol": 82.0}
{"bond": "C-H", "radicals_formed": "[CH2]C(=O)C1CCCC([N+](=O)[O-])C1 + hydrogen atom ([H])", "enthalpy_of_homolysis_kcal_per_mol": 96.5}
{"bond": "C-H", "radicals_formed": "CC(=O)[C]1CCCC([N+](=O)[O-])C1 + hydrogen atom ([H])", "enthalpy_of_homolysis_kcal_per_mol": 89.7}
{"bond": "C-H", "radicals_formed": "CC(=O)C1[CH]CCC([N+](=O)[O-])C1 + hydrogen atom ([H])", "enthalpy_of_homolysis_kcal_per_mol": 99.0}
{"bond": "C-H", "radicals_formed": "CC(=O)C1C[CH]CC([N+](=O)[O-])C1 + hydrogen atom ([H])", "enthalpy_of_homolysis_kcal_per_mol": 99.5}
{"bond": "C-H", "radicals_formed": "CC(=O)C1CC[CH]C([N+](=O)[O-])C1 + hydrogen atom ([H])", "enthalpy_of_homolysis_kcal_per_mol": 99.6}
{"bond": "C-H", "radicals_formed": "CC(=O)C1CCC[C]([N+](=O)[O-])C1 + hydrogen atom ([H])", "enthalpy_of_homolysis_kcal_per_mol": 94.5}
{"bond": "C-H", "radicals_formed": "CC(=O)C1[CH]C([N+](=O)[O-])CCC1 + hydrogen atom ([H])", "enthalpy_of_homolysis_kcal_per_mol": 100.2}
{"bond": "C-N", "radicals_formed": "CC(=O)C1C[CH]CCC1 + O=[N+][O-]", "enthalpy_of_homolysis_kcal_per_mol": 62.7}

C=CC(O)c1ccc(C#N)cc1:

{"bond": "C-C", "radicals_formed": "vinyl radical ([CH]=C) + N#Cc1ccc([CH]O)cc1", "enthalpy_of_homolysis_kcal_per_mol": 83.6}
{"bond": "C-O", "radicals_formed": "C=C[CH]c1ccc(C#N)cc1 + hydroxyl radical ([OH])", "enthalpy_of_homolysis_kcal_per_mol": 72.8}
{"bond": "C-C", "radicals_formed": "C=C[CH]O + N#Cc1cc[c]cc1", "enthalpy_of_homolysis_kcal_per_mol": 84.3}
{"bond": "C-C", "radicals_formed": "C=CC(O)c1cc[c]cc1 + [C]#N", "enthalpy_of_homolysis_kcal_per_mol": 134.4}
{"bond": "C-H", "radicals_formed": "[CH]=CC(O)c1ccc(C#N)cc1 + hydrogen atom ([H])", "enthalpy_of_homolysis_kcal_per_mol": 111.4}
{"bond": "C-H", "radicals_formed": "C=[C]C(O)c1ccc(C#N)cc1 + hydrogen atom ([H])", "enthalpy_of_homolysis_kcal_per_mol": 109.6}
{"bond": "C-H", "radicals_formed": "C=C[C](O)c1ccc(C#N)cc1 + hydrogen atom ([H])", "enthalpy_of_homolysis_kcal_per_mol": 72.8}
{"bond": "O-H", "radicals_formed": "C=CC([O])c1ccc(C#N)cc1 + hydrogen atom ([H])", "enthalpy_of_homolysis_kcal_per_mol": 107.4}
{"bond": "C-H", "radicals_formed": "C=CC(O)c1[c]cc(C#N)cc1 + hydrogen atom ([H])", "enthalpy_of_homolysis_kcal_per_mol": 113.5}
{"bond": "C-H", "radicals_formed": "C=CC(O)c1c[c]c(C#N)cc1 + hydrogen atom ([H])", "enthalpy_of_homolysis_kcal_per_mol": 114.3}

CCc1ccnc(C(F)(F)F)c1:

{"bond": "C-C", "radicals_formed": "methyl radical ([CH3]) + [CH2]c1ccnc(C(F)(F)F)c1", "enthalpy_of_homolysis_kcal_per_mol": 78.9}
{"bond": "C-C", "radicals_formed": "ethyl radical ([CH2]C) + FC(F)(F)c1c[c]ccn1", "enthalpy_of_homolysis_kcal_per_mol": 103.4}
{"bond": "C-C", "radicals_formed": "CCc1c[c]ncc1 + F[C](F)F", "enthalpy_of_homolysis_kcal_per_mol": 104.6}
{"bond": "C-F", "radicals_formed": "CCc1ccnc([C](F)F)c1 + fluorine atom ([F])", "enthalpy_of_homolysis_kcal_per_mol": 119.3}
{"bond": "C-H", "radicals_formed": "[CH2]Cc1ccnc(C(F)(F)F)c1 + hydrogen atom ([H])", "enthalpy_of_homolysis_kcal_per_mol": 102.1}
{"bond": "C-H", "radicals_formed": "C[CH]c1ccnc(C(F)(F)F)c1 + hydrogen atom ([H])", "enthalpy_of_homolysis_kcal_per_mol": 87.9}
{"bond": "C-H", "radicals_formed": "CCc1[c]cnc(C(F)(F)F)c1 + hydrogen atom ([H])", "enthalpy_of_homolysis_kcal_per_mol": 113.7}
{"bond": "C-H", "radicals_formed": "CCc1c[c]nc(C(F)(F)F)c1 + hydrogen atom ([H])", "enthalpy_of_homolysis_kcal_per_mol": 108.1}
{"bond": "C-H", "radicals_formed": "CCc1[c]c(C(F)(F)F)ncc1 + hydrogen atom ([H])", "enthalpy_of_homolysis_kcal_per_mol": 114.2}

CSCCc1cccc(S)c1:

{"bond": "C-S", "radicals_formed": "methyl radical ([CH3]) + [S]CCc1cccc(S)c1", "enthalpy_of_homolysis_kcal_per_mol": 74.0}
{"bond": "C-S", "radicals_formed": "C[S] + [CH2]Cc1cccc(S)c1", "enthalpy_of_homolysis_kcal_per_mol": 73.9}
{"bond": "C-C", "radicals_formed": "[CH2]SC + [CH2]c1cccc(S)c1", "enthalpy_of_homolysis_kcal_per_mol": 70.4}
{"bond": "C-C", "radicals_formed": "[CH2]CSC + Sc1c[c]ccc1", "enthalpy_of_homolysis_kcal_per_mol": 102.5}
{"bond": "C-S", "radicals_formed": "CSCCc1c[c]ccc1 + sulfanyl radical ([SH])", "enthalpy_of_homolysis_kcal_per_mol": 88.0}
{"bond": "C-H", "radicals_formed": "[CH2]SCCc1cccc(S)c1 + hydrogen atom ([H])", "enthalpy_of_homolysis_kcal_per_mol": 93.9}
{"bond": "C-H", "radicals_formed": "CS[CH]Cc1cccc(S)c1 + hydrogen atom ([H])", "enthalpy_of_homolysis_kcal_per_mol": 93.4}
{"bond": "C-H", "radicals_formed": "CSC[CH]c1cccc(S)c1 + hydrogen atom ([H])", "enthalpy_of_homolysis_kcal_per_mol": 87.4}
{"bond": "C-H", "radicals_formed": "CSCCc1[c]ccc(S)c1 + hydrogen atom ([H])", "enthalpy_of_homolysis_kcal_per_mol": 113.2}
{"bond": "C-H", "radicals_formed": "CSCCc1c[c]cc(S)c1 + hydrogen atom ([H])", "enthalpy_of_homolysis_kcal_per_mol": 112.6}
{"bond": "C-H", "radicals_formed": "CSCCc1cc[c]c(S)c1 + hydrogen atom ([H])", "enthalpy_of_homolysis_kcal_per_mol": 113.2}
{"bond": "S-H", "radicals_formed": "CSCCc1cccc([S])c1 + hydrogen atom ([H])", "enthalpy_of_homolysis_kcal_per_mol": 80.5}
{"bond": "C-H", "radicals_formed": "CSCCc1[c]c(S)ccc1 + hydrogen atom ([H])", "enthalpy_of_homolysis_kcal_per_mol": 113.1}

CC1CCC(S)CC1:

{"bond": "C-C", "radicals_formed": "methyl radical ([CH3]) + SC1CC[CH]CC1", "enthalpy_of_homolysis_kcal_per_mol": 89.4}
{"bond": "C-S", "radicals_formed": "CC1CC[CH]CC1 + sulfanyl radical ([SH])", "enthalpy_of_homolysis_kcal_per_mol": 75.1}
{"bond": "C-H", "radicals_formed": "[CH2]C1CCC(S)CC1 + hydrogen atom ([H])", "enthalpy_of_homolysis_kcal_per_mol": 102.1}
{"bond": "C-H", "radicals_formed": "C[C]1CCC(S)CC1 + hydrogen atom ([H])", "enthalpy_of_homolysis_kcal_per_mol": 97.4}
{"bond": "C-H", "radicals_formed": "CC1[CH]CC(S)CC1 + hydrogen atom ([H])", "enthalpy_of_homolysis_kcal_per_mol": 99.2}
{"bond": "C-H", "radicals_formed": "CC1C[CH]C(S)CC1 + hydrogen atom ([H])", "enthalpy_of_homolysis_kcal_per_mol": 99.5}
{"bond": "C-H", "radicals_formed": "CC1CC[C](S)CC1 + hydrogen atom ([H])", "enthalpy_of_homolysis_kcal_per_mol": 93.3}
{"bond": "S-H", "radicals_formed": "CC1CCC([S])CC1 + hydrogen atom ([H])", "enthalpy_of_homolysis_kcal_per_mol": 87.7}

NC(=O)c1cnc(C=O)nc1:

{"bond": "C-N", "radicals_formed": "amino radical ([NH2]) + O=[C]c1cnc(C=O)nc1", "enthalpy_of_homolysis_kcal_per_mol": 99.8}
{"bond": "C-C", "radicals_formed": "N[C]=O + O=Cc1nc[c]cn1", "enthalpy_of_homolysis_kcal_per_mol": 100.7}
{"bond": "C-C", "radicals_formed": "NC(=O)c1cn[c]nc1 + formyl radical ([CH]=O)", "enthalpy_of_homolysis_kcal_per_mol": 91.3}
{"bond": "N-H", "radicals_formed": "[NH]C(=O)c1cnc(C=O)nc1 + hydrogen atom ([H])", "enthalpy_of_homolysis_kcal_per_mol": 111.6}
{"bond": "C-H", "radicals_formed": "NC(=O)c1[c]nc(C=O)nc1 + hydrogen atom ([H])", "enthalpy_of_homolysis_kcal_per_mol": 104.3}
{"bond": "C-H", "radicals_formed": "NC(=O)c1cnc([C]=O)nc1 + hydrogen atom ([H])", "enthalpy_of_homolysis_kcal_per_mol": 91.2}

O=C(Cc1ncsn1)n1ncnn1:

{"bond": "C-C", "radicals_formed": "O=[C]n1ncnn1 + [CH2]c1ncsn1", "enthalpy_of_homolysis_kcal_per_mol": 82.1}
{"bond": "C-C", "radicals_formed": "[CH2]C(=O)n1ncnn1 + [c]1ncsn1", "enthalpy_of_homolysis_kcal_per_mol": 99.9}
{"bond": "C-N", "radicals_formed": "O=[C]Cc1ncsn1 + C1=N[N]N=N1", "enthalpy_of_homolysis_kcal_per_mol": 96.4}
{"bond": "C-H", "radicals_formed": "O=C([CH]c1ncsn1)n1ncnn1 + hydrogen atom ([H])", "enthalpy_of_homolysis_kcal_per_mol": 91.4}
{"bond": "C-H", "radicals_formed": "O=C(Cc1n[c]sn1)n1ncnn1 + hydrogen atom ([H])", "enthalpy_of_homolysis_kcal_per_mol": 113.2}
{"bond": "C-H", "radicals_formed": "O=C(Cc1ncsn1)n1n[c]nn1 + hydrogen atom ([H])", "enthalpy_of_homolysis_kcal_per_mol": 121.7}

CC(=O)CC(N)Cc1ccccc1:

{"bond": "C-C", "radicals_formed": "methyl radical ([CH3]) + NC(C[C]=O)Cc1ccccc1", "enthalpy_of_homolysis_kcal_per_mol": 85.0}
{"bond": "C-C", "radicals_formed": "acetyl radical (C[C]=O) + [CH2]C(N)Cc1ccccc1", "enthalpy_of_homolysis_kcal_per_mol": 85.8}
{"bond": "C-C", "radicals_formed": "[CH2]C(C)=O + N[CH]Cc1ccccc1", "enthalpy_of_homolysis_kcal_per_mol": 79.1}
{"bond": "C-N", "radicals_formed": "CC(=O)C[CH]Cc1ccccc1 + amino radical ([NH2])", "enthalpy_of_homolysis_kcal_per_mol": 87.7}
{"bond": "C-C", "radicals_formed": "CC(=O)C[CH]N + benzyl radical ([CH2]c1ccccc1)", "enthalpy_of_homolysis_kcal_per_mol": 71.8}
{"bond": "C-C", "radicals_formed": "[CH2]C(N)CC(C)=O + phenyl radical ([c]1ccccc1)", "enthalpy_of_homolysis_kcal_per_mol": 104.3}
{"bond": "C-H", "radicals_formed": "[CH2]C(=O)CC(N)Cc1ccccc1 + hydrogen atom ([H])", "enthalpy_of_homolysis_kcal_per_mol": 96.4}
{"bond": "C-H", "radicals_formed": "CC(=O)[CH]C(N)Cc1ccccc1 + hydrogen atom ([H])", "enthalpy_of_homolysis_kcal_per_mol": 94.7}
{"bond": "C-H", "radicals_formed": "CC(=O)C[C](N)Cc1ccccc1 + hydrogen atom ([H])", "enthalpy_of_homolysis_kcal_per_mol": 91.4}
{"bond": "N-H", "radicals_formed": "CC(=O)CC([NH])Cc1ccccc1 + hydrogen atom ([H])", "enthalpy_of_homolysis_kcal_per_mol": 101.3}
{"bond": "C-H", "radicals_formed": "CC(=O)CC(N)[CH]c1ccccc1 + hydrogen atom ([H])", "enthalpy_of_homolysis_kcal_per_mol": 90.2}
{"bond": "C-H", "radicals_formed": "CC(=O)CC(N)Cc1[c]cccc1 + hydrogen atom ([H])", "enthalpy_of_homolysis_kcal_per_mol": 112.5}
{"bond": "C-H", "radicals_formed": "CC(=O)CC(N)Cc1c[c]ccc1 + hydrogen atom ([H])", "enthalpy_of_homolysis_kcal_per_mol": 112.5}
{"bond": "C-H", "radicals_formed": "CC(=O)CC(N)Cc1cc[c]cc1 + hydrogen atom ([H])", "enthalpy_of_homolysis_kcal_per_mol": 112.9}